## Dissociation curves (computed, gas phase, molecules kept rigid in the shapes that they have in contact, zero with the same shapes far apart, from a machine-learned potential, ±0.4 kJ/mol)

### Cl and COC, H···O

{"distance_angstrom": 1.36, "energy_kj_per_mol": -9}
{"distance_angstrom": 1.56, "energy_kj_per_mol": -27}
{"distance_angstrom": 1.76, "energy_kj_per_mol": -31}
{"distance_angstrom": 1.96, "energy_kj_per_mol": -29}
{"distance_angstrom": 2.16, "energy_kj_per_mol": -25}
{"distance_angstrom": 2.46, "energy_kj_per_mol": -18}
{"distance_angstrom": 2.76, "energy_kj_per_mol": -13}
{"distance_angstrom": 3.26, "energy_kj_per_mol": -8}
{"distance_angstrom": 3.76, "energy_kj_per_mol": -5}
{"distance_angstrom": 4.76, "energy_kj_per_mol": -2}
{"distance_angstrom": 5.76, "energy_kj_per_mol": -1}
{"distance_angstrom": 7.76, "energy_kj_per_mol": 0}

### NN1C=CCC1 and Clc1ccccc1, H···Cl

{"distance_angstrom": 2.52, "energy_kj_per_mol": -11}
{"distance_angstrom": 2.72, "energy_kj_per_mol": -18}
{"distance_angstrom": 2.92, "energy_kj_per_mol": -19}
{"distance_angstrom": 3.12, "energy_kj_per_mol": -18}
{"distance_angstrom": 3.32, "energy_kj_per_mol": -16}
{"distance_angstrom": 3.62, "energy_kj_per_mol": -13}
{"distance_angstrom": 3.92, "energy_kj_per_mol": -10}
{"distance_angstrom": 4.42, "energy_kj_per_mol": -6}
{"distance_angstrom": 4.92, "energy_kj_per_mol": -4}
{"distance_angstrom": 5.92, "energy_kj_per_mol": -2}
{"distance_angstrom": 6.92, "energy_kj_per_mol": -1}
{"distance_angstrom": 8.92, "energy_kj_per_mol": 0}

### NCC1C=C1 and CF, N···C

{"distance_angstrom": 2.89, "energy_kj_per_mol": -5}
{"distance_angstrom": 3.09, "energy_kj_per_mol": -12}
{"distance_angstrom": 3.29, "energy_kj_per_mol": -14}
{"distance_angstrom": 3.49, "energy_kj_per_mol": -13}
{"distance_angstrom": 3.69, "energy_kj_per_mol": -11}
{"distance_angstrom": 3.99, "energy_kj_per_mol": -9}
{"distance_angstrom": 4.29, "energy_kj_per_mol": -6}
{"distance_angstrom": 4.79, "energy_kj_per_mol": -4}
{"distance_angstrom": 5.29, "energy_kj_per_mol": -2}
{"distance_angstrom": 6.29, "energy_kj_per_mol": -1}
{"distance_angstrom": 7.29, "energy_kj_per_mol": -1}
{"distance_angstrom": 9.29, "energy_kj_per_mol": 0}

### CC(C)Br and CC, Br···C

{"distance_angstrom": 3.57, "energy_kj_per_mol": -4}
{"distance_angstrom": 3.77, "energy_kj_per_mol": -8}
{"distance_angstrom": 3.97, "energy_kj_per_mol": -8}
{"distance_angstrom": 4.17, "energy_kj_per_mol": -8}
{"distance_angstrom": 4.37, "energy_kj_per_mol": -7}
{"distance_angstrom": 4.67, "energy_kj_per_mol": -5}
{"distance_angstrom": 4.97, "energy_kj_per_mol": -4}
{"distance_angstrom": 5.47, "energy_kj_per_mol": -2}
{"distance_angstrom": 5.97, "energy_kj_per_mol": -1}
{"distance_angstrom": 6.97, "energy_kj_per_mol": -1}
{"distance_angstrom": 7.97, "energy_kj_per_mol": 0}
{"distance_angstrom": 9.97, "energy_kj_per_mol": 0}

### NCOC(=O)O and NC=O, H···O

{"distance_angstrom": 1.32, "energy_kj_per_mol": -8}
{"distance_angstrom": 1.52, "energy_kj_per_mol": -40}
{"distance_angstrom": 1.72, "energy_kj_per_mol": -46}
{"distance_angstrom": 1.92, "energy_kj_per_mol": -43}
{"distance_angstrom": 2.12, "energy_kj_per_mol": -37}
{"distance_angstrom": 2.42, "energy_kj_per_mol": -27}
{"distance_angstrom": 2.72, "energy_kj_per_mol": -19}
{"distance_angstrom": 3.22, "energy_kj_per_mol": -11}
{"distance_angstrom": 3.72, "energy_kj_per_mol": -7}
{"distance_angstrom": 4.72, "energy_kj_per_mol": -3}
{"distance_angstrom": 5.72, "energy_kj_per_mol": -2}
{"distance_angstrom": 7.72, "energy_kj_per_mol": -1}

### O/N=C/CCCl and C=O, H···O

{"distance_angstrom": 1.51, "energy_kj_per_mol": -3}
{"distance_angstrom": 1.71, "energy_kj_per_mol": -20}
{"distance_angstrom": 1.91, "energy_kj_per_mol": -24}
{"distance_angstrom": 2.11, "energy_kj_per_mol": -22}
{"distance_angstrom": 2.31, "energy_kj_per_mol": -19}
{"distance_angstrom": 2.61, "energy_kj_per_mol": -14}
{"distance_angstrom": 2.91, "energy_kj_per_mol": -10}
{"distance_angstrom": 3.41, "energy_kj_per_mol": -6}
{"distance_angstrom": 3.91, "energy_kj_per_mol": -3}
{"distance_angstrom": 4.91, "energy_kj_per_mol": -1}
{"distance_angstrom": 5.91, "energy_kj_per_mol": -1}
{"distance_angstrom": 7.91, "energy_kj_per_mol": 0}